# Heats of reaction (computed, isolated molecules, 298.15 K, ±3 kJ/mol)

reaction                                                               type                                                          reaction enthalpy (kJ/mol)
CC=C(O)CC + O=CC[N+](=O)[O-] = CCC(O)=CC(=O)C[N+](=O)[O-] + C          reverse of the exchange of groups with methane                -101
CCC(O)(Br)C(Br)C(=O)C[N+](=O)[O-] = CCC(O)=CC(=O)C[N+](=O)[O-] + BrBr  reverse of the addition of bromine to the C=C bond            50
CCCC(=O)C(Br)C(O)(F)Br = CCCC(=O)C=C(O)F + BrBr                        reverse of the addition of bromine to the C=C bond            43
CCCC(=O)CC(O)(O)F = CCCC(=O)C=C(O)F + O                                reverse of the addition of water to the C=C bond              55
CN(C)C(O)CC(=O)Cc1ccc(Cl)cc1 = CN(C)C(O)=CC(=O)Cc1ccc(Cl)cc1 + [H][H]  reverse of the hydrogenation of the C=C bond                  15
CN(C)CC(=O)C(Cl)C(O)Br = CN(C)CC(=O)C=C(O)Br + Cl                      reverse of the addition of hydrogen chloride to the C=C bond  7
CN(C)CC(=O)C(O)C(O)Br = CN(C)CC(=O)C=C(O)Br + O                        reverse of the addition of water to the C=C bond              11
CN(C)CC(=O)CCO = CN(C)CC(=O)C=CO + [H][H]                              reverse of the hydrogenation of the C=C bond                  65
CN(C)C(Cl)C(=O)C=CO + Cl = CN(C)CC(=O)C=CO + ClCl                      reverse of the chlorination of a saturated carbon             131
COC(=O)C1(O)CC=CCC1C(=O)CCC#N = COC(=O)C(O)=CC(=O)CCC#N + C=CC=C       reverse of the Diels-Alder reaction with 1,3-butadiene        132
COC(=O)C(O)(Br)C(Br)C(=O)CCC#N = COC(=O)C(O)=CC(=O)CCC#N + BrBr        reverse of the addition of bromine to the C=C bond            63